# Acidities of Fc1ccc([SiH2]CS)cc1, calculated (isolated molecules, 298.15 K, from a machine-learned potential, ±2 kJ/mol)

| ion formed | atom | deprotonation enthalpy (kJ/mol) |
| --- | --- | --- |
| Fc1ccc([SiH2]C[S-])cc1 | S | 1436 |